## Enthalpies of isomers, computed (isolated molecules, 298.15 K)

### C7H15NSi (±0.8 kJ/mol)

isomer: enthalpy above the lowest of these (kJ/mol)
C[Si](C)(C)/C=C/C=C\N: 0
C[Si](C)(C)/C=C/C=C/N: 2
C[Si](C)(C)/C=C\C=C\N: 4
C[Si](C)(C)/C=C\C=C/N: 7

### C8H9Br (±1.7 kJ/mol)

Cc1ccc(C)c(Br)c1: 0
Cc1cccc(CBr)c1: 5
CCc1ccccc1Br: 12
CCc1cccc(Br)c1: 13
CCc1ccc(Br)cc1: 14

### C10H12O4 (±1 kJ/mol)

CC(=O)O[C@H]1C=C[C@H](OC(C)=O)C=C1: 0
CC(=O)O[C@H]1C=C[C@@H](OC(C)=O)C=C1: 0

### C10H20N2O (±1 kJ/mol)

CN(C)[C@@]12CNCC[C@@H]1CCCO2: 0
CN(C)[C@@]12CNCC[C@H]1CCCO2: 2